Conformers of C(=C/[C@@H]1CNCOC1)/c1ccc2ccccc2c1 (calculated, isolated molecules, atoms numbered as in the SMILES, hydrogens last, machine-learned potential, ±0.1 kcal/mol)

conformer,shape,energy above the lowest (kcal/mol)
1,C1-C2-C3-C4 -111°; C2-C1-C9-C10 -138°; C2 on C3 equatorial,0.00
2,C1-C2-C3-C4 -130°; C2-C1-C9-C10 -37°; C2 on C3 equatorial,0.09
3,C1-C2-C3-C4 86°; C2-C1-C9-C10 108°; C2 on C3 equatorial,3.74
4,C1-C2-C3-C4 107°; C2-C1-C9-C10 -95°; C2 on C3 equatorial,4.22
5,C1-C2-C3-C4 104°; C2-C1-C9-C10 -85°; C2 on C3 equatorial,4.22